Bond dissociation enthalpy by substituent, computed (isolated molecules, 298.15 K, ±0.6 kcal/mol)

| substituent | molecule | product | bond dissociation enthalpy (kcal/mol) |
| --- | --- | --- | --- |
| nitro | COOCC(=O)C[N+](=O)[O-] | COOC[C]=O + [CH2][N+](=O)[O-] | 81.1 |
| H | COOCC(C)=O | COOC[C]=O + [CH3] | 85.2 |
| acetamido | COOCC(=O)CNC(C)=O | COOC[C]=O + [CH2]NC(C)=O | 79.3 |
| aminomethyl | COOCC(=O)CCN | COOC[C]=O + [CH2]CN | 86.2 |
| ethyl | CCCC(=O)COOC | [CH2]CC + COOC[C]=O | 84.5 |
| hydroxy | COOCC(=O)CO | COOC[C]=O + [CH2]O | 82.6 |
| formyl | COOCC(=O)CC=O | COOC[C]=O + [CH2]C=O | 76.9 |

| substituent | molecule | product | bond dissociation enthalpy (kcal/mol) |
| --- | --- | --- | --- |
| phenyl | CC(C)c1ccc(-c2ccccc2)nn1 | CC(C)c1[c]cc(-c2ccccc2)nn1 + [H] | 110.4 |
| hydroxy | CC(C)c1ccc(O)nn1 | CC(C)c1[c]cc(O)nn1 + [H] | 111.0 |
| trifluoromethyl | CC(C)c1ccc(C(F)(F)F)nn1 | CC(C)c1[c]cc(C(F)(F)F)nn1 + [H] | 111.4 |
| ethyl | CCc1ccc(C(C)C)nn1 | CCc1c[c]c(C(C)C)nn1 + [H] | 110.2 |
| ethynyl | C#Cc1ccc(C(C)C)nn1 | C#Cc1c[c]c(C(C)C)nn1 + [H] | 110.7 |
| carbamoyl | CC(C)c1ccc(C(N)=O)nn1 | CC(C)c1[c]cc(C(N)=O)nn1 + [H] | 111.1 |
| mercapto | CC(C)c1ccc(S)nn1 | CC(C)c1[c]cc(S)nn1 + [H] | 110.7 |
| hydroxymethyl | CC(C)c1ccc(CO)nn1 | CC(C)c1[c]cc(CO)nn1 + [H] | 111.0 |

| substituent | molecule | product | bond dissociation enthalpy (kcal/mol) |
| --- | --- | --- | --- |
| formyl | COc1cccc(NC(=O)CC=O)c1 | COc1cccc(N[C]=O)c1 + [CH2]C=O | 80.9 |
| acetyl | COc1cccc(NC(=O)CC(C)=O)c1 | COc1cccc(N[C]=O)c1 + [CH2]C(C)=O | 83.1 |
| tert-butyl | COc1cccc(NC(=O)CC(C)(C)C)c1 | COc1cccc(N[C]=O)c1 + [CH2]C(C)(C)C | 87.8 |
| acetamido | COc1cccc(NC(=O)CNC(C)=O)c1 | COc1cccc(N[C]=O)c1 + [CH2]NC(C)=O | 83.7 |
| chloro | COc1cccc(NC(=O)CCl)c1 | COc1cccc(N[C]=O)c1 + [CH2]Cl | 85.3 |
| vinyl | C=CCC(=O)Nc1cccc(OC)c1 | [CH2]C=C + COc1cccc(N[C]=O)c1 | 73.5 |
| cyano | COc1cccc(NC(=O)CC#N)c1 | COc1cccc(N[C]=O)c1 + [CH2]C#N | 79.7 |
| phenyl | COc1cccc(NC(=O)Cc2ccccc2)c1 | COc1cccc(N[C]=O)c1 + [CH2]c1ccccc1 | 76.6 |